Conformers of COc1ccc(C[C@H](N)C(=O)O)cc1 (calculated, isolated molecules, atoms numbered as in the SMILES, hydrogens last, machine-learned potential, ±0.004 eV)

conformer: shape, ΔE (eV)
- 1: C1-O2-C3-C4 178°; C5-C6-C7-C8 -98°; C6-C7-C8-N9 52°; C7-C8-N9-H23 -30°; C7-C8-C10-O11 -42°; hydrogen bond O12-H···N9 1.89 Å, 0.000
- 2: C1-O2-C3-C4 1°; C5-C6-C7-C8 -88°; C6-C7-C8-N9 63°; C7-C8-N9-H23 -64°; C7-C8-C10-O11 121°, 0.049
- 3: C1-O2-C3-C4 -1°; C5-C6-C7-C8 -75°; C6-C7-C8-N9 -60°; C7-C8-N9-H23 -37°; C7-C8-C10-O11 -36°; hydrogen bond O12-H···N9 1.91 Å, 0.060
- 4: C1-O2-C3-C4 -179°; C5-C6-C7-C8 87°; C6-C7-C8-N9 60°; C7-C8-N9-H23 -179°; C7-C8-C10-O11 -50°, 0.085
- 5: C1-O2-C3-C4 -179°; C5-C6-C7-C8 -77°; C6-C7-C8-N9 -61°; C7-C8-N9-H23 43°; C7-C8-C10-O11 95°, 0.088